Conformers (calculated, gas phase, atoms numbered as in the SMILES, hydrogens last, ±0.004 eV)

Cc1cc(Sc2cnnn2C)c(S(C)(=O)=O)[nH]1:

| conformer | shape | relative energy (eV) |
| --- | --- | --- |
| 1 | C3-C4-S5-C6 -125°; C4-S5-C6-C7 59°; C4-C12-S13-C14 -84° | 0.000 |
| 2 | C3-C4-S5-C6 58°; C4-S5-C6-C7 -116°; C4-C12-S13-C14 -66° | 0.012 |
| 3 | C3-C4-S5-C6 -129°; C4-S5-C6-C7 -118°; C4-C12-S13-C14 -86° | 0.043 |

Cc1cc(Sc2n[nH]nc2/C=N/O)c2c(c1)N(B(O)O)C[C@H]2CO:

| conformer | shape | relative energy (eV) |
| --- | --- | --- |
| 1 | C3-C4-S5-C6 -35°; C4-S5-C6-N7 111°; N9-C10-C11-N12 -170°; C11-N12-O13-H31 -180°; C15-N17-B18-O19 -179°; hydrogen bond O13-H···O24 1.88 Å | 0.000 |
| 2 | C3-C4-S5-C6 -88°; C4-S5-C6-N7 -9°; N9-C10-C11-N12 -176°; C11-N12-O13-H31 180°; C15-N17-B18-O19 179°; hydrogen bond O24-H···N7 2.18 Å | 0.135 |
| 3 | C3-C4-S5-C6 -78°; C4-S5-C6-N7 -45°; N9-C10-C11-N12 -11°; C11-N12-O13-H31 179°; C15-N17-B18-O19 -180°; hydrogen bond O24-H···N7 2.08 Å | 0.262 |
| 4 | C3-C4-S5-C6 -83°; C4-S5-C6-N7 -3°; N9-C10-C11-N12 -179°; C11-N12-O13-H31 -180°; C15-N17-B18-O19 2° | 0.267 |
| 5 | C3-C4-S5-C6 54°; C4-S5-C6-N7 -123°; N9-C10-C11-N12 -171°; C11-N12-O13-H31 1°; C15-N17-B18-O19 5° | 0.357 |

Cc1cc(Sc2n[nH]nc2/C=N\O)c2c(c1)N(B(O)O)C[C@H]2CO:

| conformer | shape | relative energy (eV) |
| --- | --- | --- |
| 1 | C3-C4-S5-C6 -60°; C4-S5-C6-N7 141°; N9-C10-C11-N12 23°; C11-N12-O13-H31 -7°; C15-N17-B18-O19 -180°; hydrogen bond O13-H···N9 1.90 Å | 0.000 |
| 2 | C3-C4-S5-C6 49°; C4-S5-C6-N7 -128°; N9-C10-C11-N12 -3°; C11-N12-O13-H31 1°; C15-N17-B18-O19 2°; hydrogen bond O13-H···N9 1.85 Å | 0.009 |
| 3 | C3-C4-S5-C6 134°; C4-S5-C6-N7 132°; N9-C10-C11-N12 -11°; C11-N12-O13-H31 -179°; C15-N17-B18-O19 -179° | 0.084 |
| 4 | C3-C4-S5-C6 -62°; C4-S5-C6-N7 -82°; N9-C10-C11-N12 1°; C11-N12-O13-H31 0°; C15-N17-B18-O19 -177°; hydrogen bond O13-H···N9 1.85 Å | 0.122 |
| 5 | C3-C4-S5-C6 -129°; C4-S5-C6-N7 -107°; N9-C10-C11-N12 3°; C11-N12-O13-H31 180°; C15-N17-B18-O19 -180° | 0.163 |

Cc1cc([N+](=O)[O-])c(CCO)c(C#N)c1CN:

| conformer | shape | relative energy (eV) |
| --- | --- | --- |
| 1 | C3-C4-N5-O6 39°; C4-C8-C9-C10 -103°; C8-C9-C10-O11 49°; C9-C10-O11-H26 44°; C12-C15-C16-N17 100°; hydrogen bond O11-H···O7 2.04 Å | 0.000 |
| 2 | C3-C4-N5-O6 33°; C4-C8-C9-C10 -93°; C8-C9-C10-O11 -56°; C9-C10-O11-H26 -66°; C12-C15-C16-N17 -81° | 0.025 |
| 3 | C3-C4-N5-O6 -145°; C4-C8-C9-C10 79°; C8-C9-C10-O11 -60°; C9-C10-O11-H26 -68°; C12-C15-C16-N17 100° | 0.031 |
| 4 | C3-C4-N5-O6 -136°; C4-C8-C9-C10 85°; C8-C9-C10-O11 -62°; C9-C10-O11-H26 177°; C12-C15-C16-N17 -100° | 0.056 |
| 5 | C3-C4-N5-O6 -145°; C4-C8-C9-C10 -95°; C8-C9-C10-O11 177°; C9-C10-O11-H26 -73°; C12-C15-C16-N17 100° | 0.059 |

Cc1cc([N+](=O)[O-])c(N)cc1/N=N/c1c(C)cc(NN)c(Cl)c1Cl:

| conformer | shape | relative energy (eV) |
| --- | --- | --- |
| 1 | C3-C4-N5-O6 176°; C4-C8-N9-H29 16°; C10-C11-N12-N13 9°; N12-N13-C14-C15 24°; C17-C18-N19-N20 18°; hydrogen bond N9-H···O6 1.94 Å | 0.000 |
| 2 | C3-C4-N5-O6 4°; C4-C8-N9-H29 -165°; C10-C11-N12-N13 24°; N12-N13-C14-C15 -141°; C17-C18-N19-N20 -19°; hydrogen bond N9-H···O7 1.93 Å | 0.060 |
| 3 | C3-C4-N5-O6 -4°; C4-C8-N9-H29 16°; C10-C11-N12-N13 20°; N12-N13-C14-C15 142°; C17-C18-N19-N20 -21°; hydrogen bond N9-H···O7 1.93 Å | 0.067 |
| 4 | C3-C4-N5-O6 4°; C4-C8-N9-H29 -15°; C10-C11-N12-N13 17°; N12-N13-C14-C15 143°; C17-C18-N19-N20 -20°; hydrogen bond N9-H···O7 1.93 Å | 0.072 |
| 5 | C3-C4-N5-O6 -176°; C4-C8-N9-H29 -167°; C10-C11-N12-N13 -143°; N12-N13-C14-C15 -135°; C17-C18-N19-N20 -20°; hydrogen bond N9-H···O6 1.94 Å | 0.139 |

Cc1cc([N+](=O)[O-])c(O)c2cc(C(F)(F)B(O)O)c([N+](=O)[O-])cc12:

| conformer | shape | relative energy (eV) |
| --- | --- | --- |
| 1 | C3-C4-N5-O6 -179°; C4-C8-O9-H29 0°; C11-C12-C13-F14 -122°; C12-C13-B16-O17 148°; C13-B16-O17-H31 -11°; hydrogen bond O9-H···O6 1.70 Å | 0.000 |
| 2 | C3-C4-N5-O6 0°; C4-C8-O9-H29 0°; C11-C12-C13-F14 147°; C12-C13-B16-O17 -63°; C13-B16-O17-H31 -2°; hydrogen bond O9-H···O7 1.70 Å; hydrogen bond O17-H···O22 1.87 Å | 0.128 |
| 3 | C3-C4-N5-O6 1°; C4-C8-O9-H29 0°; C11-C12-C13-F14 -124°; C12-C13-B16-O17 -41°; C13-B16-O17-H31 5°; hydrogen bond O9-H···O7 1.70 Å | 0.129 |
| 4 | C3-C4-N5-O6 -180°; C4-C8-O9-H29 0°; C11-C12-C13-F14 120°; C12-C13-B16-O17 -153°; C13-B16-O17-H31 -177°; hydrogen bond O9-H···O6 1.70 Å | 0.202 |